Reaction enthalpies from bond strengths, computed (gas phase, 298.15 K, bond dissociation enthalpies in kJ/mol, ±1.8 kJ/mol):

OCCN=C=S + water, O → OCN=C=S + methanol, CO: ΔH 60 kJ/mol
  broken: C-C in OCCN=C=S 327, O-H in water, O 496
  formed: C-O in OCN=C=S 361, C-H in methanol, CO 402